# Reaction enthalpies from bond strengths (computed, isolated molecules, 298.15 K, bond dissociation enthalpies in kJ/mol, ±2 kJ/mol)

O=C(O)c1ccc(S)[nH]1 + [H][H] → Sc1ccc[nH]1 + O=CO
Broken: C-C in O=C(O)c1ccc(S)[nH]1 487.3, H-H in [H][H] 435.4
Formed: C-H in Sc1ccc[nH]1 499.7, C-H in O=CO 411.6
ΔH = 922.7 - 911.3 = 11.4 kJ/mol